**Computed reaction enthalpies from bond strengths (gas phase, 298.15 K, bond dissociation enthalpies in kJ/mol, ±2 kJ/mol)**

NCC(=O)OCC1CC1 + S (hydrogen sulfide) -> NS + CC(=O)OCC1CC1
Broken: N-C in NCC(=O)OCC1CC1 345.1, S-H in S (hydrogen sulfide) 380.5
Formed: N-S in NS 278.6, C-H in CC(=O)OCC1CC1 412.2
ΔH = 725.6 - 690.8 = 34.8 kJ/mol